Calculated conformers (gas phase, atoms numbered as in the SMILES, hydrogens last, machine-learned potential, ±0.1 kcal/mol):

C=C/C=C(\C=O)CC(C)=O

conformer: shape | ΔE (kcal/mol)
1: C1-C2-C3-C4 180°; C3-C4-C5-O6 -179°; C3-C4-C7-C8 112°; C4-C7-C8-C9 145° | 0.00
2: C1-C2-C3-C4 -179°; C3-C4-C5-O6 175°; C3-C4-C7-C8 -77°; C4-C7-C8-C9 -84° | 0.49
3: C1-C2-C3-C4 45°; C3-C4-C5-O6 -170°; C3-C4-C7-C8 -112°; C4-C7-C8-C9 -160° | 2.71

C=C/C=C(/C=O)CC=C

1: C1-C2-C3-C4 179°; C3-C4-C5-O6 -178°; C3-C4-C7-C8 95°; C4-C7-C8-C9 -119° | 0.00
2: C1-C2-C3-C4 180°; C3-C4-C5-O6 179°; C3-C4-C7-C8 82°; C4-C7-C8-C9 -7° | 0.03
3: C1-C2-C3-C4 180°; C3-C4-C5-O6 -179°; C3-C4-C7-C8 -88°; C4-C7-C8-C9 -111° | 0.27
4: C1-C2-C3-C4 179°; C3-C4-C5-O6 -1°; C3-C4-C7-C8 97°; C4-C7-C8-C9 -9° | 2.77
5: C1-C2-C3-C4 -180°; C3-C4-C5-O6 1°; C3-C4-C7-C8 100°; C4-C7-C8-C9 117° | 3.15